# Geometry and vibrations, computed (gas phase, Å, at the energy minimum)

## O=C[C@H]1C[C@H](CO[C@@]23CO[C@@H]4O[C@@H](B(O)O)C[C@]42CCO3)SCN1, C14H22BNO7S

Frequencies (harmonic, cm-1): 12, 30, 39, 50, 54, 69, 92, 98, 117, 138, 161, 179, 195, 214, 235, 250, 260, 266, 288, 303, 330, 337, 364, 374, 389, 411, 448, 474, 485, 535, 540, 564, 577, 595, 611, 636, 666, 672, 692, 698, 707, 718, 742, 764, 779, 794, 831, 873, 877, 903, 924, 929, 948, 952, 969, 990, 999, 1000, 1015, 1030, 1033, 1041, 1057, 1060, 1079, 1085, 1093, 1116, 1122, 1127, 1137, 1173, 1177, 1191, 1201, 1222, 1232, 1233, 1241, 1252, 1264, 1276, 1283, 1286, 1292, 1304, 1317, 1326, 1334, 1347, 1357, 1366, 1379, 1381, 1386, 1408, 1414, 1417, 1419, 1448, 1462, 1470, 1478, 1492, 1500, 1502, 1504, 1508, 1532, 1781, 2899, 2939, 2997, 3035, 3046, 3051, 3054, 3056, 3057, 3066, 3069, 3075, 3090, 3109, 3115, 3126, 3127, 3133, 3158, 3535, 3791, 3855
Zero-point energy: 991.0 kJ/mol
Entropy at 298.15 K (vibrations below 60 cm^-1 counted as 60): 651.3 J/(mol K)
Rotational constants (GHz): 0.414, 0.123, 0.108

46
C14H22BNO7S
C -2.149 2.978 -1.969
C 0.559 -0.962 1.344
H -2.936 2.345 -3.747
H 1.025 1.810 -0.412
H 2.178 -2.211 -0.973
C -0.695 0.704 -3.227
H -1.048 -1.342 2.792
O 2.591 1.554 4.501
C 0.459 -1.140 -0.177
B 2.755 0.276 4.071
C -0.714 -1.675 1.812
C -2.894 -0.216 -3.737
O 3.955 -0.346 4.166
H 2.681 -1.204 1.175
C -1.685 -1.309 0.703
H -2.096 -0.303 0.849
C 0.388 1.111 -0.954
C 1.818 -1.748 1.602
H -0.559 -2.753 1.840
H -2.244 0.286 -1.795
C 1.288 -2.454 -0.391
N -2.811 2.015 -2.798
H -0.313 -0.317 -3.167
C -2.174 0.716 -2.799
H 1.617 0.901 1.703
H 0.031 0.857 2.483
H 1.182 1.655 -2.845
O -0.909 -1.338 -0.498
S -0.397 3.322 -2.386
O -3.658 0.153 -4.594
H -0.569 1.041 -0.436
H -2.650 3.940 -2.040
O 1.022 -0.168 -0.995
H 3.397 1.919 4.871
O 1.669 -2.948 0.908
H 0.737 -0.644 4.179
H -2.633 -1.283 -3.625
H 3.874 -1.246 3.831
C 0.888 0.254 2.191
H 0.702 -3.220 -0.887
O 1.944 -1.814 2.987
C 0.197 1.606 -2.379
H -0.631 1.033 -4.267
H -2.200 2.645 -0.933
H -2.508 -2.010 0.589
C 1.516 -0.473 3.433

## CS[C@H]1CN[C@H]2[C@@H]3CN(C(=O)[C@H]4CCCSC4)[C@@H]3[C@H]21, C14H22N2OS2

Frequencies (harmonic, cm-1): 24, 32, 38, 64, 85, 94, 138, 146, 159, 178, 193, 208, 226, 258, 284, 296, 311, 336, 360, 372, 384, 416, 469, 477, 535, 603, 636, 690, 700, 734, 757, 787, 801, 805, 823, 840, 841, 862, 878, 880, 887, 923, 957, 962, 966, 971, 974, 989, 995, 1009, 1040, 1055, 1068, 1083, 1088, 1104, 1116, 1132, 1139, 1148, 1163, 1191, 1205, 1210, 1224, 1230, 1236, 1242, 1247, 1260, 1269, 1283, 1293, 1305, 1315, 1323, 1327, 1344, 1362, 1367, 1369, 1379, 1383, 1388, 1464, 1467, 1471, 1472, 1480, 1484, 1498, 1503, 1511, 1517, 1700, 3020, 3026, 3028, 3031, 3034, 3037, 3037, 3044, 3064, 3074, 3082, 3085, 3089, 3108, 3109, 3121, 3124, 3127, 3130, 3142, 3144, 3522
Zero-point energy: 921.0 kJ/mol
Entropy at 298.15 K (vibrations below 60 cm^-1 counted as 60): 580.0 J/(mol K)
Rotational constants (GHz): 0.689, 0.151, 0.136

41
C14H22N2OS2
H 1.655 0.146 -2.117
H -3.142 0.996 -3.030
H -4.039 2.188 1.851
H 4.458 0.591 3.255
H -1.297 1.737 -1.006
H 1.012 -1.405 -1.523
C -3.700 1.310 1.306
H -4.193 -0.741 -0.763
N 0.280 0.349 -0.484
H -0.525 0.404 -3.361
C 4.605 -0.264 2.592
C -0.552 -0.050 -2.375
O -0.228 0.674 1.678
C 1.934 -0.761 2.644
C 0.789 -0.347 -1.675
S -4.048 1.618 -0.437
H 5.144 0.918 0.888
C 0.557 0.255 0.836
C 1.910 -0.339 1.182
C 4.412 0.148 1.141
C -3.520 0.040 -1.127
N -2.723 -1.057 -3.100
H -1.252 -2.146 -2.060
H 5.609 -0.651 2.761
S 3.478 -1.586 3.086
H 2.832 1.574 1.484
H -4.257 0.443 1.656
H 1.779 0.107 3.286
C -3.566 0.059 -2.663
H 4.606 -0.713 0.497
H -2.633 1.170 1.474
H 1.136 -1.470 2.857
H -4.572 -0.034 -3.064
H 2.077 -1.224 0.559
C 3.010 0.684 0.871
H -3.260 -1.913 -3.045
H 2.931 0.999 -0.171
C -2.083 -0.382 -0.823
C -1.628 -1.127 -2.138
C -1.009 0.691 -1.075
H -1.984 -0.894 0.132

## CS[C@H]1CN[C@H]2[C@@H]3CN(C(=O)[C@@H]4CCCSC4)[C@@H]3[C@@H]21, C14H22N2OS2

Frequencies (harmonic, cm-1): 18, 22, 37, 50, 68, 87, 116, 139, 145, 177, 197, 208, 224, 234, 272, 282, 313, 329, 344, 354, 374, 443, 452, 485, 528, 569, 611, 687, 706, 709, 740, 759, 772, 791, 804, 818, 842, 861, 881, 893, 913, 932, 946, 950, 964, 971, 984, 992, 1008, 1035, 1039, 1067, 1068, 1089, 1094, 1103, 1104, 1124, 1134, 1152, 1161, 1189, 1208, 1212, 1213, 1221, 1235, 1251, 1263, 1263, 1280, 1295, 1300, 1310, 1318, 1327, 1341, 1355, 1359, 1366, 1385, 1388, 1412, 1427, 1452, 1468, 1471, 1474, 1476, 1484, 1490, 1499, 1512, 1517, 1720, 2960, 3010, 3024, 3029, 3036, 3039, 3047, 3050, 3051, 3056, 3059, 3070, 3080, 3092, 3097, 3108, 3109, 3114, 3124, 3143, 3170, 3534
Zero-point energy: 919.1 kJ/mol
Entropy at 298.15 K (vibrations below 60 cm^-1 counted as 60): 587.5 J/(mol K)
Rotational constants (GHz): 0.438, 0.231, 0.172

41
C14H22N2OS2
C 1.281 -2.163 0.958
H -0.109 4.605 0.124
H 0.957 0.556 -2.723
C 0.336 3.676 -0.240
H -0.209 -1.727 2.385
S 2.067 2.525 -2.072
H -3.747 -0.851 -0.261
H 1.719 0.692 1.596
C -0.775 2.693 -0.593
H -1.417 3.118 -1.369
H 1.488 -2.067 -0.109
C -0.241 1.349 -1.100
H 0.384 0.900 -0.325
O -2.095 0.527 -2.401
H 0.651 4.447 -2.233
N -0.412 -3.940 1.429
C -2.810 -1.404 -0.336
C 2.642 0.195 1.300
H -0.013 1.961 -3.152
H -0.623 -4.799 0.940
C -1.414 0.433 -1.391
C -2.231 -1.876 1.009
C -1.222 -0.656 0.940
H -1.304 0.249 1.540
H 2.023 4.686 -1.151
H 2.756 0.242 0.218
H -1.406 2.526 0.283
H 1.522 -3.869 2.320
C -0.110 -1.670 1.294
H 0.948 3.269 0.569
C 1.231 3.991 -1.429
H -0.863 -2.845 -0.326
H -2.864 -2.069 1.866
H 1.554 -4.317 0.612
H 3.481 0.709 1.761
S 2.670 -1.504 1.894
H -2.883 -2.150 -1.127
N -1.655 -0.509 -0.451
C -0.970 -2.778 0.766
C 1.071 -3.674 1.347
C 0.596 1.520 -2.363

## Cc1cncc(O)c1, C6H7NO

Frequencies (harmonic, cm-1): 51, 204, 235, 287, 342, 431, 457, 532, 551, 565, 718, 730, 874, 913, 938, 971, 1025, 1045, 1066, 1168, 1197, 1214, 1288, 1328, 1355, 1421, 1464, 1495, 1502, 1526, 1626, 1660, 3043, 3110, 3130, 3141, 3170, 3191, 3836
Zero-point energy: 315.8 kJ/mol
Entropy at 298.15 K (vibrations below 60 cm^-1 counted as 60): 351.2 J/(mol K)
Rotational constants (GHz): 3.803, 1.834, 1.247

15
C6H7NO
C 0.632 0.228 -1.298
H 2.478 -0.515 1.274
H 2.790 -0.948 -0.407
H 1.874 -2.037 0.633
C -0.295 -0.198 0.855
H -3.216 1.000 0.851
C -1.447 0.436 0.421
N -0.473 0.841 -1.725
C 0.779 -0.311 -0.021
H 1.446 0.161 -2.009
O -2.493 0.542 1.287
H -2.385 1.443 -1.236
H -0.249 -0.593 1.861
C -1.492 0.940 -0.876
C 2.052 -0.989 0.391